Calculated conformers (gas phase, atoms numbered as in the SMILES, hydrogens last, from a machine-learned potential, ±0.1 kcal/mol)

C=C[C@@H](N/C=C/[N+](=O)[O-])C(N)=O:

conformer	shape	ΔE (kcal/mol)
1	C1-C2-C3-N4 129°; C2-C3-N4-C5 -77°; C3-N4-C5-C6 10°; C5-C6-N7-O8 0°; C2-C3-C10-N11 50°; hydrogen bond N4-H···O12 2.07 Å	0.00
2	C1-C2-C3-N4 126°; C2-C3-N4-C5 -63°; C3-N4-C5-C6 -169°; C5-C6-N7-O8 179°; C2-C3-C10-N11 46°	1.98
3	C1-C2-C3-N4 123°; C2-C3-N4-C5 -166°; C3-N4-C5-C6 -14°; C5-C6-N7-O8 -179°; C2-C3-C10-N11 -88°	3.34

CC(=O)O[C@@H](C=O)/C=C/[Si](C)(C)C:

conformer	shape	ΔE (kcal/mol)
1	C1-C2-O4-C5 -173°; C2-O4-C5-C6 71°; O4-C5-C6-O7 8°; O4-C5-C8-C9 142°; C8-C9-Si10-C11 123°	0.00
2	C1-C2-O4-C5 177°; C2-O4-C5-C6 65°; O4-C5-C6-O7 -168°; O4-C5-C8-C9 -2°; C8-C9-Si10-C11 -1°	0.01
3	C1-C2-O4-C5 -173°; C2-O4-C5-C6 71°; O4-C5-C6-O7 9°; O4-C5-C8-C9 137°; C8-C9-Si10-C11 -4°	0.04
4	C1-C2-O4-C5 -173°; C2-O4-C5-C6 73°; O4-C5-C6-O7 2°; O4-C5-C8-C9 -1°; C8-C9-Si10-C11 121°	0.42
5	C1-C2-O4-C5 178°; C2-O4-C5-C6 147°; O4-C5-C6-O7 178°; O4-C5-C8-C9 5°; C8-C9-Si10-C11 120°	0.69

CC(=O)O[C@@H](C=O)/C=C\[Si](C)(C)C:

conformer	shape	ΔE (kcal/mol)
1	C1-C2-O4-C5 -174°; C2-O4-C5-C6 73°; O4-C5-C6-O7 6°; O4-C5-C8-C9 136°; C8-C9-Si10-C11 179°	0.00
2	C1-C2-O4-C5 -175°; C2-O4-C5-C6 72°; O4-C5-C6-O7 5°; O4-C5-C8-C9 -23°; C8-C9-Si10-C11 76°	0.98
3	C1-C2-O4-C5 179°; C2-O4-C5-C6 119°; O4-C5-C6-O7 -148°; O4-C5-C8-C9 134°; C8-C9-Si10-C11 61°	1.83

CC(C)[C@@H](N)[C@@H](N)[C@@](Cl)(c1nc(F)c(CCl)o1)c1nnns1:

conformer	shape	ΔE (kcal/mol)
1	C1-C2-C4-N5 70°; C2-C4-N5-H31 -63°; C2-C4-C6-N7 77°; C4-C6-N7-H34 -71°; C4-C6-C8-Cl9 78°	0.00
2	C1-C2-C4-N5 178°; C2-C4-N5-H31 -167°; C2-C4-C6-N7 171°; C4-C6-N7-H34 -155°; C4-C6-C8-Cl9 67°; hydrogen bond N7-H···N19 2.25 Å	0.01
3	C1-C2-C4-N5 59°; C2-C4-N5-H31 37°; C2-C4-C6-N7 98°; C4-C6-N7-H34 -44°; C4-C6-C8-Cl9 -174°	1.16
4	C1-C2-C4-N5 65°; C2-C4-N5-H31 -167°; C2-C4-C6-N7 -66°; C4-C6-N7-H34 -144°; C4-C6-C8-Cl9 -66°; hydrogen bond N7-H···N5 2.27 Å	3.39
5	C1-C2-C4-N5 170°; C2-C4-N5-H31 167°; C2-C4-C6-N7 176°; C4-C6-N7-H34 -30°; C4-C6-C8-Cl9 74°	3.47

OB(OC(F)F)c1ccc(OC#Cc2ccccn2)cn1:

conformer	shape	ΔE (kcal/mol)
1	H22-O1-B2-O3 180°; O1-B2-O3-C4 0°; B2-O3-C4-F5 60°; O1-B2-C7-C8 -180°; C9-C10-O11-C12 -177°; hydrogen bond O1-H···N21 2.23 Å	0.00
2	H22-O1-B2-O3 180°; O1-B2-O3-C4 1°; B2-O3-C4-F5 -59°; O1-B2-C7-C8 -179°; C9-C10-O11-C12 0°; hydrogen bond O1-H···N21 2.24 Å	0.41
3	H22-O1-B2-O3 0°; O1-B2-O3-C4 1°; B2-O3-C4-F5 -58°; O1-B2-C7-C8 -177°; C9-C10-O11-C12 1°	3.78
4	H22-O1-B2-O3 1°; O1-B2-O3-C4 2°; B2-O3-C4-F5 -56°; O1-B2-C7-C8 1°; C9-C10-O11-C12 -177°	3.86
5	H22-O1-B2-O3 0°; O1-B2-O3-C4 1°; B2-O3-C4-F5 -58°; O1-B2-C7-C8 -1°; C9-C10-O11-C12 1°	4.01

NNc1nnc(C(N)=O)c(N(N)C(N)(F)F)n1:

conformer	shape	ΔE (kcal/mol)
1	H18-N1-N2-C3 -73°; N1-N2-C3-N4 10°; N5-C6-C7-N8 -17°; C6-C7-N8-H21 171°; C6-C10-N11-N12 153°; hydrogen bond N14-H···O9 2.06 Å	0.00
2	H18-N1-N2-C3 -72°; N1-N2-C3-N4 -171°; N5-C6-C7-N8 12°; C6-C7-N8-H21 -170°; C6-C10-N11-N12 41°; hydrogen bond N12-H···O9 1.86 Å	0.32
3	H18-N1-N2-C3 -39°; N1-N2-C3-N4 -11°; N5-C6-C7-N8 25°; C6-C7-N8-H21 -14°; C6-C10-N11-N12 45°	0.55
4	H18-N1-N2-C3 -71°; N1-N2-C3-N4 9°; N5-C6-C7-N8 -15°; C6-C7-N8-H21 10°; C6-C10-N11-N12 -38°; hydrogen bond N12-H···O9 1.86 Å	0.77
5	H18-N1-N2-C3 -70°; N1-N2-C3-N4 8°; N5-C6-C7-N8 16°; C6-C7-N8-H21 -174°; C6-C10-N11-N12 136°; hydrogen bond N14-H···O9 1.90 Å	0.89